Enthalpies of isomers, calculated (gas phase, 298.15 K)

C8H14O3 (±0.2 kcal/mol):

| isomer | ΔH relative to the lowest isomer listed (kcal/mol) |
| --- | --- |
| O=C[C@H]1CCC[C@@H](CO)[C@@H]1O | 0.0 |
| O=C[C@H]1CCC[C@@H](CO)[C@H]1O | 0.7 |
| O=C[C@H]1CCC[C@H](CO)[C@@H]1O | 2.0 |
| O=C[C@H]1CCC[C@H](CO)[C@H]1O | 1.7 |

C6H5FO2 (±0.4 kcal/mol):

| isomer | ΔH relative to the lowest isomer listed (kcal/mol) |
| --- | --- |
| C#CCC(=O)C(=O)CF | 51.2 |
| C#C/C=C/C(=O)OCF | 41.1 |
| O=C(F)Cc1ccco1 | 0.0 |
| F[C@H]1O[C@@H]1c1ccco1 | 35.8 |
| C#C[C@H](O)/C=C/C(=O)F | 44.0 |
| C#C[C@H]1C[C@H](F)OC1=O | 25.8 |

C9H9ClO (±0.2 kcal/mol):

| isomer | ΔH relative to the lowest isomer listed (kcal/mol) |
| --- | --- |
| Cl/C(=C\c1ccco1)C1CC1 | 0.0 |
| Cl/C(=C/c1ccco1)C1CC1 | 0.2 |

C7H9ClO (±0.4 kcal/mol):

| isomer | ΔH relative to the lowest isomer listed (kcal/mol) |
| --- | --- |
| CC(C)c1ccc(Cl)o1 | 8.4 |
| C=C/C=C(\CC)C(=O)Cl | 10.8 |
| C#C[C@H]1COC[C@@H](Cl)C1 | 39.2 |
| O=C1C=CC[C@H](CCl)C1 | 0.0 |
| C=C[C@H]1CC[C@@H](Cl)C1=O | 9.8 |
| CC(C)c1cocc1Cl | 11.2 |
| CCc1ccc(CCl)o1 | 5.3 |

C5H8O2 (±0.17 kcal/mol):

| isomer | ΔH relative to the lowest isomer listed (kcal/mol) |
| --- | --- |
| O/C=C(/O)C1CC1 | 4.1 |
| O/C=C(\O)C1CC1 | 0.0 |

C8H15NO3 (±0.2 kcal/mol):

| isomer | ΔH relative to the lowest isomer listed (kcal/mol) |
| --- | --- |
| COC(=O)[C@@H]1CC[C@@H](NO)CC1 | 0.0 |
| COC(=O)[C@@H]1CC[C@H](NO)CC1 | 0.4 |